## Computed enthalpies of homolysis (isolated molecules, 298.15 K, ±0.02 eV)

### C=Cc1nccc(C2CC2)n1

bond: radicals formed | enthalpy of homolysis (eV)
- C-C: [CH]=C + [c]1nccc(C2CC2)n1 | 4.960
- C-C: C=Cc1n[c]ccn1 + [CH]1CC1 | 4.811
- C-H: [CH]=Cc1nccc(C2CC2)n1 + [H] | 4.874
- C-H: C=[C]c1nccc(C2CC2)n1 + [H] | 4.868
- C-H: C=Cc1n[c]cc(C2CC2)n1 + [H] | 4.608
- C-H: C=Cc1nc[c]c(C2CC2)n1 + [H] | 4.965
- C-H: C=Cc1nccc([C]2CC2)n1 + [H] | 4.442
- C-H: C=Cc1nccc(C2[CH]C2)n1 + [H] | 4.732

### CC(C)CC(CN)CO

- C-C: [CH3] + C[CH]CC(CN)CO | 3.807
- C-C: C[CH]C + [CH2]C(CN)CO | 3.752
- C-C: [CH2]C(C)C + NC[CH]CO | 3.861
- C-C: CC(C)C[CH]CO + [CH2]N | 3.609
- C-N: [CH2]C(CO)CC(C)C + [NH2] | 3.797
- C-C: CC(C)C[CH]CN + [CH2]O | 3.794
- C-O: [CH2]C(CN)CC(C)C + [OH] | 4.191
- C-H: [CH2]C(C)CC(CN)CO + [H] | 4.409
- C-H: C[C](C)CC(CN)CO + [H] | 4.175
- C-H: CC(C)[CH]C(CN)CO + [H] | 4.269
- C-H: CC(C)C[C](CN)CO + [H] | 4.222
- C-H: CC(C)CC([CH]N)CO + [H] | 4.046
- N-H: CC(C)CC(C[NH])CO + [H] | 4.357
- C-H: CC(C)CC([CH]O)CN + [H] | 4.053
- O-H: CC(C)CC(CN)C[O] + [H] | 4.592

### C#Cc1nnnc2c1CC(C(C(F)F)C(O)C#C)O2

- C-C: [C]#C + C#CC(O)C(C(F)F)C1Cc2[c]nnnc2O1 | 5.856
- C-C: C#Cc1nnnc2c1C[CH]O2 + C#CC(O)[CH]C(F)F | 3.886
- C-C: C#Cc1nnnc2c1CC([CH]C(O)C#C)O2 + F[CH]F | 4.073
- C-F: C#Cc1nnnc2c1CC(C([CH]F)C(O)C#C)O2 + [F] | 5.223
- C-C: C#Cc1nnnc2c1CC([CH]C(F)F)O2 + C#C[CH]O | 3.311
- C-O: C#C[CH]C(C(F)F)C1Cc2c(C#C)nnnc2O1 + [OH] | 3.529
- C-C: C#Cc1nnnc2c1CC(C([CH]O)C(F)F)O2 + [C]#C | 5.154
- C-H: [C]#Cc1nnnc2c1CC(C(C(F)F)C(O)C#C)O2 + [H] | 5.849
- C-H: C#Cc1nnnc2c1[CH]C(C(C(F)F)C(O)C#C)O2 + [H] | 3.716
- C-H: C#Cc1nnnc2c1C[C](C(C(F)F)C(O)C#C)O2 + [H] | 4.150
- C-H: C#Cc1nnnc2c1CC([C](C(F)F)C(O)C#C)O2 + [H] | 4.361
- C-H: C#Cc1nnnc2c1CC(C([C](F)F)C(O)C#C)O2 + [H] | 4.483
- C-H: C#C[C](O)C(C(F)F)C1Cc2c(C#C)nnnc2O1 + [H] | 3.545
- O-H: C#Cc1nnnc2c1CC(C(C(F)F)C([O])C#C)O2 + [H] | 4.717
- C-H: [C]#CC(O)C(C(F)F)C1Cc2c(C#C)nnnc2O1 + [H] | 5.837

### C#Cc1ccc(C=C)cn1

- C-C: [C]#C + C=Cc1cc[c]nc1 | 5.793
- C-C: C#Cc1cc[c]cn1 + [CH]=C | 5.077
- C-H: [C]#Cc1ccc(C=C)cn1 + [H] | 5.720
- C-H: C#Cc1[c]cc(C=C)cn1 + [H] | 4.932
- C-H: C#Cc1c[c]c(C=C)cn1 + [H] | 4.853
- C-H: C#Cc1ccc([C]=C)cn1 + [H] | 4.430
- C-H: [CH]=Cc1ccc(C#C)nc1 + [H] | 4.815
- C-H: C#Cc1ccc(C=C)[c]n1 + [H] | 4.611

### CC(C)(C)C(=O)C(=O)CO

- C-C: [CH3] + C[C](C)C(=O)C(=O)CO | 3.296
- C-C: C[C](C)C + O=[C]C(=O)CO | 3.508
- C-C: CC(C)(C)[C]=O + O=[C]CO | 3.171
- C-C: CC(C)(C)C(=O)[C]=O + [CH2]O | 3.434
- C-O: [CH2]C(=O)C(=O)C(C)(C)C + [OH] | 3.814
- C-H: [CH2]C(C)(C)C(=O)C(=O)CO + [H] | 4.381
- C-H: CC(C)(C)C(=O)C(=O)[CH]O + [H] | 3.363
- O-H: CC(C)(C)C(=O)C(=O)C[O] + [H] | 4.695

### CSCC(C)(C)C1CC1

- C-S: [CH3] + CC(C)(C[S])C1CC1 | 3.141
- C-S: C[S] + [CH2]C(C)(C)C1CC1 | 3.186
- C-C: [CH2]SC + C[C](C)C1CC1 | 3.330
- C-C: CSC[C](C)C1CC1 + [CH3] | 3.568
- C-C: CSC[C](C)C + [CH]1CC1 | 4.044
- C-H: [CH2]SCC(C)(C)C1CC1 + [H] | 4.041
- C-H: CS[CH]C(C)(C)C1CC1 + [H] | 3.994
- C-H: [CH2]C(C)(CSC)C1CC1 + [H] | 4.412
- C-H: CSCC(C)(C)[C]1CC1 + [H] | 4.577
- C-H: CSCC(C)(C)C1[CH]C1 + [H] | 4.684

### NC(=O)CNC(=O)NCS

- C-N: [NH2] + O=[C]CNC(=O)NCS | 4.327
- C-C: N[C]=O + [CH2]NC(=O)NCS | 3.494
- C-N: [CH2]C(N)=O + [NH]C(=O)NCS | 3.804
- C-N: [NH]CC(N)=O + O=[C]NCS | 4.042
- C-N: NC(=O)CN[C]=O + [NH]CS | 4.062
- C-N: [NH]C(=O)NCC(N)=O + [CH2]S | 3.649
- C-S: [CH2]NC(=O)NCC(N)=O + [SH] | 2.929
- N-H: [NH]C(=O)CNC(=O)NCS + [H] | 4.837
- C-H: NC(=O)[CH]NC(=O)NCS + [H] | 3.570
- N-H: NC(=O)C[N]C(=O)NCS + [H] | 4.396
- N-H: NC(=O)CNC(=O)[N]CS + [H] | 4.341
- C-H: NC(=O)CNC(=O)N[CH]S + [H] | 3.935
- S-H: NC(=O)CNC(=O)NC[S] + [H] | 3.746

### C=CCC(C)(C)C=O

- C-C: [CH]=C + [CH2]C(C)(C)C=O | 4.340
- C-C: [CH2]C=C + C[C](C)C=O | 2.651
- C-C: C=CC[C](C)C=O + [CH3] | 3.326
- C-C: C=CC[C](C)C + [CH]=O | 3.525
- C-H: [CH]=CCC(C)(C)C=O + [H] | 4.812
- C-H: C=[C]CC(C)(C)C=O + [H] | 4.662
- C-H: C=C[CH]C(C)(C)C=O + [H] | 3.755
- C-H: [CH2]C(C)(C=O)CC=C + [H] | 4.399
- C-H: C=CCC(C)(C)[C]=O + [H] | 3.864